**Calculated isomers (gas phase, 298.15 K)**

C11H12N2O (±1 kJ/mol)

isomer: relative enthalpy (kJ/mol)
N#Cc1ccc([C@H]2N[C@@H]2CCO)cc1: 4.0
N#Cc1ccc([C@H]2N[C@H]2CCO)cc1: 0.0

C8H15NO2 (±0.9 kJ/mol)

CO/C(CC1CC1)=N/CCO: 0.0
CO/C(CC1CC1)=N\CCO: 17.8

C17H18N2O3 (±4 kJ/mol)

COC(=O)c1cnncc1C(=O)c1cccc(C(C)(C)C)c1: 0.0
COc1[nH]nc(C#Cc2ccccc2)c1C(=O)OC(C)(C)C: 102.5

C6H10FNO4 (±0.9 kJ/mol)

CO[C@H]1CC[C@@H](F)[C@H]([N+](=O)[O-])O1: 2.4
CO[C@H]1CC[C@H](F)[C@H]([N+](=O)[O-])O1: 5.8
CO[C@H]1CC[C@@H](F)[C@@H]([N+](=O)[O-])O1: 15.5
CO[C@H]1CC[C@H](F)[C@@H]([N+](=O)[O-])O1: 0.0

C5H5BrN2O2S (±2 kJ/mol)

CS(=O)(=O)c1ccnc(Br)n1: 38.0
NS(=O)(=O)c1ccnc(Br)c1: 0.0

C9H15NO2 (±0.9 kJ/mol)

CC(C)(C)/C=C\C(=O)CC(N)=O: 25.9
CC(C)(C)/C=C/C(=O)CC(N)=O: 0.0

C10H8BrF3N2O3 (±3 kJ/mol)

COC(=O)c1cc(/C=C/OC(F)(F)F)nc(Br)c1N: 0.0
COCCc1ncc(Br)c(OC#N)c1OC(F)(F)F: 222.3

C8H13F3O (±0.9 kJ/mol)

CO[C@H]1CCCC[C@H]1C(F)(F)F: 0.0
CO[C@H]1CCCC[C@@H]1C(F)(F)F: 1.8